**Tautomers (calculated, gas phase, 298.15 K, machine-learned potential, ±2 kJ/mol)**

tautomer A: tautomer B, ΔH (A to B) (kJ/mol), ΔG (A to B) (kJ/mol)
O=CC(C=Cc1ccncc1)C(=O)O: O=CC(C=Cc1ccncc1)=C(O)O, -2, 4
O=CC(C=Cc1ccncc1)C(=O)O: O=C(O)C(C=Cc1ccncc1)=CO, -31, -25
O=CC(C=Cc1ccncc1)C(=O)O: O=CC(=CC=C1C=CNC=C1)C(=O)O, 0, 7
O=CC(F)C=CC(=O)O: O=C(O)C=CC(F)=CO, -1, 2
O=CC(F)C=CC(=O)O: O=CC(F)=CC=C(O)O, 57, 61
O=CC(F)C=CC(=O)O: O=CC(F)=CCC(=O)O, -14, -13
O=CC(F)C=Cc1cccs1: OC=C(F)C=Cc1cccs1, 2, 4